Calculated molecules in contact (isolated molecules, best geometry found, against the relaxed molecules far apart, from a machine-learned potential, ±0.1 kcal/mol):

{"pair": "COC1CC1 with bromomethane, CBr", "interaction_energy_kcal_per_mol": -3.8, "closest_contact": "O···H 2.29 Å"}
{"pair": "N=C=NCO with OC=O", "interaction_energy_kcal_per_mol": -8.5, "closest_contact": "O···H 1.82 Å"}

18
COC1CC1 and CBr, interaction energy -3.8 kcal/mol
C -1.6170 -0.0786 -1.2777
O -0.9850 0.3399 -0.0838
C -0.9711 -0.6751 0.8710
C 0.0495 -1.7647 0.7401
C 0.1886 -0.6938 1.7992
H -1.5906 0.7617 -1.9660
H -2.6574 -0.3588 -1.0923
H -1.0927 -0.9285 -1.7197
H -1.9511 -0.9340 1.2581
H -0.2174 -2.7652 1.0437
H 0.7227 -1.6872 -0.1006
H 0.9513 0.0505 1.6286
H 0.0126 -0.9565 2.8304
C 1.7361 2.1012 -0.7350
Br 2.6683 0.4796 -1.2470
H 0.7314 1.8113 -0.4517
H 1.7433 2.7618 -1.5926
H 2.2785 2.5364 0.0953

14
N=C=NCO and OC=O, interaction energy -8.5 kcal/mol
N 2.1313 -0.2930 -1.2548
C 1.6470 -0.7337 -0.2264
N 1.2845 -1.2675 0.8141
C -0.0564 -1.7205 1.0269
O -0.9563 -1.1006 0.1094
H 2.0446 0.7106 -1.3730
H -0.0950 -2.8033 0.9055
H -0.3410 -1.4627 2.0453
H -1.6445 -1.7210 -0.1339
O -1.5946 1.5975 -0.1272
C -0.6456 2.4540 -0.4785
O 0.5097 2.1847 -0.6827
H -1.2287 0.6915 -0.0643
H -1.0551 3.4642 -0.5603